Distorted molecules: calculated positions (nm) and forces (kJ/mol/nm, ±9); atoms in the order of the SMILES, hydrogens last

C#CC/C=C\OCC(=C)B(O)O:

Energy above the relaxed shape: 34.9 kJ/mol

23
positions, forces
C -0.1954 -0.2656 0.0449 -69 -1294 -891
C -0.1868 -0.1854 0.1340 282 694 292
C -0.1716 -0.0785 0.2361 -1953 -2311 439
C -0.0386 -0.0248 0.2454 2395 1114 -370
C 0.0121 0.0543 0.1497 -33 160 -460
O -0.0649 0.0860 0.0382 207 -412 1352
C -0.0032 0.1770 -0.0504 561 -1818 -1541
C 0.1102 0.1062 -0.1297 -153 1484 416
C 0.2301 0.1659 -0.1391 -802 798 757
B 0.0855 -0.0257 -0.2055 -2023 -1117 1348
O -0.0202 -0.1105 -0.1747 128 628 358
O 0.1691 -0.0670 -0.2991 1041 -982 -1739
H -0.2006 -0.3467 -0.0284 23 917 686
H -0.2455 -0.0046 0.2119 -317 581 6
H -0.2015 -0.1267 0.3316 100 501 -408
H 0.0293 -0.0519 0.3260 -304 56 -118
H 0.1147 0.0950 0.1499 -646 -259 42
H -0.0827 0.2048 -0.1190 26 196 -34
H 0.0335 0.2613 0.0013 420 1059 575
H 0.3078 0.1267 -0.1991 643 -440 -454
H 0.2505 0.2606 -0.0875 -42 -316 -158
H -0.0703 -0.0861 -0.0942 381 -77 -614
H 0.1451 -0.1535 -0.3381 137 842 513

O=C(O)CN1C=CCC1:

Energy above the relaxed shape: 45.1 kJ/mol

18
positions, forces
O -0.0776 0.0781 0.3498 650 787 -3100
C -0.0466 0.1001 0.2307 -695 -1647 3635
O 0.0461 0.1868 0.1960 5 560 1106
C -0.1064 0.0198 0.1161 293 -240 693
N -0.0215 0.0283 0.0002 -1058 704 -783
C -0.0871 0.0130 -0.1252 -562 1062 364
C -0.0077 -0.0455 -0.2140 -1925 -252 -3033
C 0.1188 -0.0832 -0.1547 2653 1201 367
C 0.0852 -0.0659 -0.0076 1711 -1625 1570
H 0.0503 0.1802 0.1016 275 24 -1420
H -0.1206 -0.0856 0.1507 -162 770 -186
H -0.2004 0.0700 0.0959 -311 -287 -175
H -0.1846 0.0633 -0.1365 624 -515 -138
H -0.0362 -0.0578 -0.3229 458 154 1506
H 0.1592 -0.1816 -0.1758 -229 -161 -102
H 0.2039 -0.0106 -0.1825 -1180 -793 154
H 0.0492 -0.1655 0.0284 129 496 33
H 0.1723 -0.0364 0.0562 -675 -241 -492

CC(C)(C)CC(=O)/N=C/CF:

Energy above the relaxed shape: 179.7 kJ/mol

25
positions, forces
C 0.1140 -0.2228 -0.0619 -39 -4 -73
C 0.1051 -0.1178 0.0487 -388 -275 -79
C 0.0056 -0.1624 0.1558 -47 -6 -13
C 0.2429 -0.1015 0.1127 -1 131 -18
C 0.0657 0.0185 -0.0085 3271 814 1387
C -0.0541 0.0491 -0.0688 -8876 -8488 -2848
O -0.1474 -0.0586 -0.0953 4350 4831 1262
N -0.0968 0.1650 -0.1140 568 2819 0
C -0.2100 0.2116 -0.0805 -183 21 43
C -0.2534 0.3467 -0.1267 -142 -50 -308
F -0.3281 0.4073 -0.0272 82 -115 -32
H 0.1864 -0.1927 -0.1380 2 -11 9
H 0.0176 -0.2379 -0.1098 -2 59 28
H 0.1471 -0.3180 -0.0201 35 11 28
H -0.0930 -0.1794 0.1133 21 44 -40
H -0.0027 -0.0874 0.2347 5 5 12
H 0.0397 -0.2553 0.2017 40 6 3
H 0.2771 -0.1964 0.1542 -46 14 -30
H 0.2401 -0.0283 0.1937 10 -11 -10
H 0.3165 -0.0681 0.0393 11 -5 8
H 0.1382 0.0505 -0.0840 499 62 165
H 0.0704 0.0951 0.0696 623 82 326
H -0.2812 0.1550 -0.0199 231 18 172
H -0.1675 0.4090 -0.1500 -7 0 19
H -0.3169 0.3369 -0.2150 -13 49 -10